Computed bond dissociation enthalpies (isolated molecules, 298.15 K, from a machine-learned potential, ±0.02 eV):

**C=CCC(O)C(C)=O**

bond: radicals formed; bond dissociation enthalpy (eV)
C-C: [CH2]C=C (allyl radical) + CC(=O)[CH]O; 2.511
C-H: C=CC[C](O)C(C)=O + [H] (hydrogen atom); 3.465
C-C: C=CC[CH]O + C[C]=O (acetyl radical); 3.521
C-H: C=C[CH]C(O)C(C)=O + [H] (hydrogen atom); 3.764
C-C: C=CCC(O)[C]=O + [CH3] (methyl radical); 3.813
C-O: C=CC[CH]C(C)=O + [OH] (hydroxyl radical); 3.907
C-H: [CH2]C(=O)C(O)CC=C + [H] (hydrogen atom); 4.210
C-C: [CH]=C (vinyl radical) + [CH2]C(O)C(C)=O; 4.402
O-H: C=CCC([O])C(C)=O + [H] (hydrogen atom); 4.672
C-H: C=[C]CC(O)C(C)=O + [H] (hydrogen atom); 4.712
C-H: [CH]=CCC(O)C(C)=O + [H] (hydrogen atom); 4.803

**O=C1CC(F)CN1O**

N-O: O=C1CC(F)C[N]1 + [OH] (hydroxyl radical); 2.998
O-H: [O]N1CC(F)CC1=O + [H] (hydrogen atom); 3.467
C-H: O=C1CC(F)[CH]N1O + [H] (hydrogen atom); 3.998
C-H: O=C1[CH]C(F)CN1O + [H] (hydrogen atom); 4.184
C-H: O=C1C[C](F)CN1O + [H] (hydrogen atom); 4.349
C-F: O=C1C[CH]CN1O + [F] (fluorine atom); 4.855